Computed deprotonation enthalpies (isolated molecules, 298.15 K, ±2 kJ/mol)

CS(=O)(=O)C(O)C(O)C=O

{"ion_formed": "CS(=O)(=O)C([O-])C(O)C=O", "atom": "O", "deprotonation_enthalpy_kj_per_mol": 1394.1}
{"ion_formed": "CS(=O)(=O)C(O)C([O-])C=O", "atom": "O", "deprotonation_enthalpy_kj_per_mol": 1424.0}
{"ion_formed": "CS(=O)(=O)C(O)[C-](O)C=O", "atom": "C", "deprotonation_enthalpy_kj_per_mol": 1429.6}
{"ion_formed": "[CH2-]S(=O)(=O)C(O)C(O)C=O", "atom": "C", "deprotonation_enthalpy_kj_per_mol": 1468.7}
{"ion_formed": "CS(=O)(=O)[C-](O)C(O)C=O", "atom": "C", "deprotonation_enthalpy_kj_per_mol": 1495.0}

CSC(O)C(O)C=O

{"ion_formed": "CSC([O-])C(O)C=O", "atom": "O", "deprotonation_enthalpy_kj_per_mol": 1443.0}
{"ion_formed": "CSC(O)[C-](O)C=O", "atom": "C", "deprotonation_enthalpy_kj_per_mol": 1455.1}
{"ion_formed": "CSC(O)C([O-])C=O", "atom": "O", "deprotonation_enthalpy_kj_per_mol": 1461.6}

C[Si](C)(C)C(O)C(O)C=O

{"ion_formed": "C[Si](C)(C)C(O)[C-](O)C=O", "atom": "C", "deprotonation_enthalpy_kj_per_mol": 1463.0}
{"ion_formed": "C[Si](C)(C)C(O)C([O-])C=O", "atom": "O", "deprotonation_enthalpy_kj_per_mol": 1467.7}
{"ion_formed": "C[Si](C)(C)C([O-])C(O)C=O", "atom": "O", "deprotonation_enthalpy_kj_per_mol": 1468.0}

N#Cc1ccc(C(O)C(O)C=O)cc1

{"ion_formed": "N#Cc1ccc(C([O-])C(O)C=O)cc1", "atom": "O", "deprotonation_enthalpy_kj_per_mol": 1416.8}
{"ion_formed": "N#Cc1ccc(C(O)C([O-])C=O)cc1", "atom": "O", "deprotonation_enthalpy_kj_per_mol": 1425.9}
{"ion_formed": "N#Cc1ccc(C(O)[C-](O)C=O)cc1", "atom": "C", "deprotonation_enthalpy_kj_per_mol": 1434.4}